Computed positions (Å), a molecule relaxed and distorted. Atoms in the order of the SMILES, hydrogens last

CP(C)CC(=O)OC(=O)Cc1ccc(Cl)cc1

2.987 eV higher:
31
positions
C 2.128 -0.990 2.472
P 0.980 -2.187 2.071
C 0.854 -1.789 0.102
C -0.709 -1.448 2.589
C -0.933 -0.110 2.050
O -0.504 0.972 2.303
O -1.897 -0.192 0.905
C -2.495 0.962 0.441
O -2.848 1.871 1.191
C -2.396 0.956 -1.007
C -0.998 1.003 -1.579
C -0.651 0.089 -2.490
C 0.676 0.044 -3.077
C 1.608 0.966 -2.505
Cl 3.196 0.958 -3.031
C 1.294 1.876 -1.488
C -0.092 1.793 -1.059
H 2.238 -0.854 3.595
H 1.769 0.145 2.179
H 3.092 -1.190 1.966
H 0.701 -0.670 0.000
H 0.027 -2.264 -0.305
H 1.676 -2.042 -0.311
H -0.573 -1.229 3.625
H -1.484 -2.087 2.277
H -3.022 1.892 -1.341
H -2.978 0.139 -1.450
H -1.415 -0.551 -3.039
H 1.007 -0.637 -3.816
H 1.968 2.440 -1.120
H -0.343 2.550 -0.286

Relaxed:
31
positions
C 2.118 -0.893 2.482
P 0.917 -2.177 1.963
C 0.820 -1.783 0.174
C -0.674 -1.420 2.586
C -0.970 -0.079 2.012
O -0.477 0.962 2.335
O -1.838 -0.190 0.937
C -2.446 0.965 0.457
O -2.934 1.781 1.173
C -2.428 0.986 -1.047
C -1.015 0.973 -1.575
C -0.634 0.083 -2.574
C 0.672 0.058 -3.051
C 1.604 0.932 -2.509
Cl 3.238 0.893 -3.079
C 1.249 1.829 -1.511
C -0.061 1.845 -1.050
H 2.220 -0.902 3.567
H 1.827 0.107 2.161
H 3.086 -1.145 2.050
H 0.724 -0.714 -0.022
H -0.022 -2.304 -0.280
H 1.735 -2.142 -0.300
H -0.558 -1.318 3.664
H -1.483 -2.116 2.374
H -2.970 1.874 -1.366
H -2.963 0.106 -1.406
H -1.360 -0.607 -2.984
H 0.968 -0.636 -3.824
H 1.990 2.498 -1.098
H -0.334 2.533 -0.258